# Geometry of N[C@H]1CCC[C@H](C2CC2)N1, C8H16N2 (computed, isolated molecules, Å, at the energy minimum)

Rotational constants (GHz): 2.160, 0.969, 0.764

26
C8H16N2
H -0.7370 1.7811 -0.5168
H -3.0722 0.6540 0.1581
H -2.7389 -2.3652 0.7780
H 1.3677 -1.7078 -0.0796
H -1.0498 0.7765 1.5733
H -0.8895 -1.3990 -0.5792
C 2.1879 0.2511 -0.4320
C 0.9663 0.8489 -1.1029
H -2.5775 -0.9969 1.9680
N 1.3599 1.9917 -1.9160
C -1.3508 -0.7407 0.1443
H 2.0102 1.6860 -2.6293
N 0.0537 1.3265 -0.0740
H 2.8835 -0.1068 -1.1944
C -2.4715 -1.3334 0.9465
H 2.6770 1.0516 0.1260
C -2.7683 -0.3386 -0.1446
C -0.4450 0.2725 0.8132
H 2.6520 -1.2732 1.0274
H 0.5560 2.3649 -2.4072
H -3.2343 -0.7004 -1.0483
H 0.3894 -1.2008 2.1362
C 0.7459 -0.3829 1.5083
H 0.4933 0.0612 -1.7168
H 1.2119 0.3601 2.1580
C 1.7801 -0.8804 0.5036